Calculated bond lengths and angles of C[C@H]1CCC[C@H]2C[C@@](F)(COc3ncns3)C[C@H](S(C)(=O)=O)[C@H]21 (gas phase, atoms numbered as in the SMILES, hydrogens last):

bond,length (Å)
C1-C2,1.531
C2-C3,1.531
C3-C4,1.525
C4-C5,1.522
C5-C6,1.529
C6-C7,1.524
C7-C8,1.524
C8-F9,1.403
C8-C10,1.516
C10-O11,1.437
O11-C12,1.326
C12:N13,1.301
N13:C14,1.369
C14:N15,1.308
N15:S16,1.660
C8-C17,1.529
C17-C18,1.527
C18-S19,1.789
S19-C20,1.769
S19=O21,1.436
S19=O22,1.436
C18-C23,1.552
C23-C2,1.548
C23-C6,1.540
S16:C12,1.722

angle,value (degrees)
C1-C2-C3,109.7
C1-C2-C23,117.7
C3-C2-C23,109.2
C2-C3-C4,111.8
C3-C4-C5,109.9
C4-C5-C6,113.6
C5-C6-C7,114.4
C5-C6-C23,111.6
C7-C6-C23,110.6
C6-C7-C8,110.7
C7-C8-F9,108.2
C7-C8-C10,112.5
C7-C8-C17,112.7
F9-C8-C10,103.4